Computed heats of reaction (isolated molecules, 298.15 K, from a machine-learned potential, ±0.03 eV):

reaction	type	ΔH (eV)
CC(=O)NCCCCc1ccccc1 + ClCl ⇌ CC(=O)NCCC(Cl)Cc1ccccc1 + Cl	chlorination of a saturated carbon	-1.404
CC(=O)NCCCCc1ccccc1 + O[N+](=O)[O-] ⇌ CC(=O)NCCCCc1ccccc1[N+](=O)[O-] + O	nitration of the aromatic ring with nitric acid	-1.295
CC(=O)NCCCCc1ccccc1 + ClCl ⇌ CC(=O)NCCCCc1ccc(Cl)cc1 + Cl	chlorination of the aromatic ring	-1.284
CC(=O)NCCCCc1ccccc1 + O[N+](=O)[O-] ⇌ CC(=O)NCCCCc1cccc([N+](=O)[O-])c1 + O	nitration of the aromatic ring with nitric acid	-1.382
CC(=O)NCCCCc1ccccc1 + ClCl ⇌ CC(=O)NCCCC(Cl)c1ccccc1 + Cl	chlorination of a saturated carbon	-1.307
CC(=O)NCCCCc1ccccc1 + C ⇌ CCCCc1ccccc1 + CNC(C)=O	exchange of groups with methane	0.243
CC(=O)NCCCCc1ccccc1 + O ⇌ CC(=O)O + NCCCCc1ccccc1	hydrolysis of the C(=O)-N bond	0.301
CC(=O)NCCCCc1ccccc1 + ClCl ⇌ CC(=O)NCCCCc1cccc(Cl)c1 + Cl	chlorination of the aromatic ring	-1.301
CC(=O)NCCCF + ClCl ⇌ CC(=O)NCCC(F)Cl + Cl	chlorination of a saturated carbon	-1.342
CC(=O)NCCCF + C ⇌ CC + O=CNCCCF	exchange of groups with methane	0.382
CC(=O)NCCCF + C ⇌ CCCF + CNC(C)=O	exchange of groups with methane	0.229
CC(=O)NCCCF + ClCl ⇌ CC(=O)NCC(Cl)CF + Cl	chlorination of a saturated carbon	-1.284
CC(=O)NCCCF + O ⇌ CC(=O)O + NCCCF	hydrolysis of the C(=O)-N bond	0.276
CC(=O)NCCCOC(C)=O + ClCl ⇌ CC(=O)NCC(Cl)COC(C)=O + Cl	chlorination of a saturated carbon	-1.383
CC(=O)NCCCOC(C)=O + O ⇌ CC(=O)O + CC(=O)OCCCN	hydrolysis of the C(=O)-N bond	0.291
CC(=O)NCCCOC(C)=O + ClCl ⇌ CC(=O)NCCCOC(=O)CCl + Cl	chlorination of a saturated carbon	-1.067
CC(=O)NCCCOC(C)=O + C ⇌ CCCNC(C)=O + COC(C)=O	exchange of groups with methane	0.268
CC(=O)NCCCOC(C)=O + O ⇌ CC(=O)NCCCO + CC(=O)O	hydrolysis of the C(=O)-O bond	0.175
CC(=O)NCCCOS(C)(=O)=O + ClCl ⇌ CC(=O)NCCCOS(=O)(=O)CCl + Cl	chlorination of a saturated carbon	-0.933
CC(=O)NCCCOS(C)(=O)=O + O ⇌ CC(=O)NCCCO + CS(=O)(=O)O	hydrolysis of the sulfonate or sulfate	0.321
CC(=O)NCCCOS(C)(=O)=O + O ⇌ CC(=O)O + CS(=O)(=O)OCCCN	hydrolysis of the C(=O)-N bond	0.357
CC(=O)NCCCOS(C)(=O)=O + C ⇌ CCNC(C)=O + CCOS(C)(=O)=O	exchange of groups with methane	0.276
CC(=O)NCCCOS(C)(=O)=O + ClCl ⇌ CC(=O)NCCC(Cl)OS(C)(=O)=O + Cl	chlorination of a saturated carbon	-1.271
CC(=O)NCCCP(=O)(O)O + O ⇌ CC(=O)O + NCCCP(=O)(O)O	hydrolysis of the C(=O)-N bond	0.228
CC(=O)NCCCP(=O)(O)O + C ⇌ CCCP(=O)(O)O + CNC(C)=O	exchange of groups with methane	0.444
CC(=O)NCCCP(=O)(O)O + ClCl ⇌ O=C(CCl)NCCCP(=O)(O)O + Cl	chlorination of a saturated carbon	-1.052
CC(=O)NCCCP(=O)(O)O + ClCl ⇌ CC(=O)NCC(Cl)CP(=O)(O)O + Cl	chlorination of a saturated carbon	-1.149
CC(=O)NCCCP(=O)(O)O + C ⇌ CC + O=CNCCCP(=O)(O)O	exchange of groups with methane	0.489
CC(=O)NCCCS(C)(=O)=O + ClCl ⇌ CC(=O)NC(Cl)CCS(C)(=O)=O + Cl	chlorination of a saturated carbon	-1.351
CC(=O)NCCCS(C)(=O)=O + O ⇌ CC(=O)O + CS(=O)(=O)CCCN	hydrolysis of the C(=O)-N bond	0.322
CC(=O)NCCCS(C)(=O)=O + ClCl ⇌ CC(=O)NCC(Cl)CS(C)(=O)=O + Cl	chlorination of a saturated carbon	-1.246
CC(=O)NCCCS(C)(=O)=O + C ⇌ CC + CS(=O)(=O)CCCNC=O	exchange of groups with methane	0.384
CC(=O)NCCCS(C)(=O)=O + C ⇌ CCNC(C)=O + CCS(C)(=O)=O	exchange of groups with methane	0.231